**Calculated conformers of COC(CC1CC1)(OC)S(C)(=O)=O (gas phase, atoms numbered as in the SMILES, hydrogens last, from a machine-learned potential, ±0.4 kJ/mol)**

conformer	shape	relative energy (kJ/mol)
1	C1-O2-C3-C4 58°; O2-C3-C4-C5 53°; C3-C4-C5-C6 86°; O2-C3-O8-C9 38°; O2-C3-S10-C11 -156°	0.0
2	C1-O2-C3-C4 -66°; O2-C3-C4-C5 -57°; C3-C4-C5-C6 95°; O2-C3-O8-C9 -38°; O2-C3-S10-C11 156°	0.1
3	C1-O2-C3-C4 -180°; O2-C3-C4-C5 -63°; C3-C4-C5-C6 84°; O2-C3-O8-C9 -66°; O2-C3-S10-C11 -92°	0.9
4	C1-O2-C3-C4 72°; O2-C3-C4-C5 42°; C3-C4-C5-C6 -168°; O2-C3-O8-C9 163°; O2-C3-S10-C11 57°	2.6
5	C1-O2-C3-C4 168°; O2-C3-C4-C5 55°; C3-C4-C5-C6 100°; O2-C3-O8-C9 69°; O2-C3-S10-C11 -38°	4.0